Computed acidities (isolated molecules, 298.15 K, ±2 kJ/mol):

COC(=O)COC(=O)C(N)Cc1ccccc1

ion formed	atom	deprotonation enthalpy (kJ/mol)
COC(=O)[CH-]OC(=O)C(N)Cc1ccccc1	C	1507
COC(=O)COC(=O)[C-](N)Cc1ccccc1	C	1514
COC(=O)COC(=O)C([NH-])Cc1ccccc1	N	1585

COC(=O)COC(=O)C(N)O

ion formed	atom	deprotonation enthalpy (kJ/mol)
COC(=O)[CH-]OC(=O)C(N)O	C	1496
COC(=O)COC(=O)C(N)[O-]	O	1506
COC(=O)COC(=O)[C-](N)O	C	1539
COC(=O)COC(=O)C([NH-])O	N	1559

COC(=O)COC(=O)C(N)OC

ion formed	atom	deprotonation enthalpy (kJ/mol)
COC(=O)[CH-]OC(=O)C(N)OC	C	1516
COC(=O)COC(=O)[C-](N)OC	C	1542